## Vibrations, calculated (gas phase, harmonic)

### NCO[C@H](c1nccnn1)[C@@H]1C[C@H](B(O)O)CC[C@@H]1O, C11H19BN4O4

Vibrational wavenumbers, cm⁻¹: 6, 14, 27, 34, 61, 70, 80, 99, 120, 174, 177, 207, 228, 234, 256, 270, 271, 313, 343, 362, 371, 399, 413, 468, 493, 511, 522, 547, 566, 590, 611, 638, 676, 689, 718, 797, 803, 832, 833, 862, 885, 897, 900, 931, 944, 963, 980, 1003, 1005, 1016, 1020, 1038, 1064, 1076, 1084, 1092, 1105, 1110, 1131, 1136, 1146, 1152, 1170, 1205, 1237, 1250, 1274, 1294, 1302, 1306, 1320, 1340, 1353, 1367, 1378, 1384, 1389, 1400, 1404, 1420, 1421, 1425, 1426, 1443, 1449, 1483, 1488, 1501, 1510, 1576, 1597, 1670, 2968, 3003, 3019, 3029, 3041, 3050, 3054, 3058, 3071, 3075, 3107, 3131, 3174, 3205, 3529, 3622, 3842, 3849, 3892
Zero-point energy: 202.8 kcal/mol
Entropy at 298.15 K (vibrations below 60 cm^-1 counted as 60): 607.6 J/(mol K)
Rotational constants (GHz): 0.588, 0.198, 0.167

### Cc1ccc([C@@H]2C=C[C@H](C=O)C=C2)cc1, C14H14O

Vibrational wavenumbers, cm⁻¹: 10, 24, 35, 55, 76, 114, 181, 240, 265, 272, 353, 356, 412, 434, 445, 453, 547, 579, 582, 609, 651, 702, 728, 757, 806, 829, 850, 876, 914, 924, 941, 961, 982, 992, 1000, 1003, 1010, 1040, 1047, 1065, 1084, 1117, 1129, 1188, 1201, 1219, 1223, 1242, 1255, 1263, 1329, 1346, 1355, 1362, 1402, 1402, 1418, 1437, 1446, 1497, 1502, 1552, 1624, 1663, 1678, 1721, 1777, 2915, 3006, 3039, 3053, 3106, 3128, 3158, 3158, 3164, 3168, 3177, 3179, 3181, 3185
Zero-point energy: 150.3 kcal/mol
Entropy at 298.15 K (vibrations below 60 cm^-1 counted as 60): 492.8 J/(mol K)
Rotational constants (GHz): 1.372, 0.307, 0.277